**Computed isomers (gas phase, 298.15 K)**

**C15H24N2 (±0.3 kcal/mol)**

isomer	enthalpy above the lowest of these (kcal/mol)
C(#CN1CC[C@@H]2CCCC[C@@H]21)[C@@H]1CCCNC1	2.9
C(#CN1CC[C@@H]2CCCC[C@H]21)[C@@H]1CCCNC1	1.8
C(#CN1CC[C@@H]2CCCC[C@@H]21)[C@H]1CCCNC1	1.5
C(#CN1CC[C@@H]2CCCC[C@H]21)[C@H]1CCCNC1	0.0

**C7H9FO2Si (±0.5 kcal/mol)**

isomer	enthalpy above the lowest of these (kcal/mol)
FCO[SiH2]Oc1ccccc1	12.4
F[SiH2]OCOc1ccccc1	0.0

**C6H7NS (±0.18 kcal/mol)**

isomer	enthalpy above the lowest of these (kcal/mol)
C=C(/C=C\C#N)SC	2.2
C=C(/C=C/C#N)SC	0.0